Bond lengths and angles, computed (gas phase, atoms numbered as in the SMILES, hydrogens last):

CC(C)[C@H](Cl)c1nc(NO)nn1C(=O)c1onnc1C(=O)O

bond: length (Å)
- C1-C2: 1.528
- C2-C3: 1.523
- C2-C4: 1.525
- C4-Cl5: 1.800
- C4-C6: 1.493
- C6:N7: 1.306
- N7:C8: 1.371
- C8-N9: 1.384
- N9-O10: 1.410
- C8:N11: 1.307
- N11:N12: 1.377
- N12-C13: 1.391
- C13=O14: 1.201
- C13-C15: 1.495
- C15:O16: 1.317
- O16:N17: 1.469
- N17:N18: 1.243
- N18:C19: 1.376
- C19-C20: 1.467
- C20=O21: 1.204
- C20-O22: 1.335
- N12:C6: 1.373
- C19:C15: 1.359

angle: value (degrees)
- C1-C2-C3: 110.0
- C1-C2-C4: 109.1
- C3-C2-C4: 110.9
- C2-C4-Cl5: 112.2
- C2-C4-C6: 112.9
- Cl5-C4-C6: 105.6
- C4-C6-N7: 125.6
- C4-C6-N12: 124.9
- N7-C6-N12: 109.4
- C6-N7-C8: 103.3
- N7-C8-N9: 119.3
- N7-C8-N11: 116.1
- N9-C8-N11: 124.4
- C8-N9-O10: 112.0

CN(C)N1CCO[C@H](C=O)C1

bond: length (Å)
- C1-N2: 1.451
- N2-C3: 1.457
- N2-N4: 1.429
- N4-C5: 1.452
- C5-C6: 1.516
- C6-O7: 1.421
- O7-C8: 1.412
- C8-C9: 1.510
- C9=O10: 1.206
- C8-C11: 1.518
- C11-N4: 1.458

angle: value (degrees)
- C1-N2-C3: 111.0
- C1-N2-N4: 109.3
- C3-N2-N4: 114.4
- N2-N4-C5: 110.5
- N2-N4-C11: 115.4
- C5-N4-C11: 109.9
- N4-C5-C6: 108.7
- C5-C6-O7: 111.3
- C6-O7-C8: 110.5
- O7-C8-C9: 106.7
- O7-C8-C11: 111.4
- C9-C8-C11: 111.9
- C8-C9-O10: 123.1
- C8-C11-N4: 107.6

N#CCc1cc(C(F)F)n[nH]1

bond: length (Å)
- N1#C2: 1.156
- C2-C3: 1.462
- C3-C4: 1.500
- C4:C5: 1.375
- C5:C6: 1.408
- C6-C7: 1.485
- C7-F8: 1.360
- C7-F9: 1.360
- C6:N10: 1.327
- N10:N11: 1.339
- N11:C4: 1.354

angle: value (degrees)
- N1-C2-C3: 176.3
- C2-C3-C4: 111.2
- C3-C4-C5: 130.8
- C3-C4-N11: 122.7
- C5-C4-N11: 106.5
- C4-C5-C6: 104.1
- C5-C6-C7: 128.9
- C5-C6-N10: 112.2
- C7-C6-N10: 118.9
- C6-C7-F8: 110.5
- C6-C7-F9: 110.4
- F8-C7-F9: 106.3
- C6-N10-N11: 104.1
- N10-N11-C4: 113.1

CS(=O)(=O)c1cnsc1[N+](=O)[O-]

bond: length (Å)
- C1-S2: 1.759
- S2=O3: 1.426
- S2=O4: 1.431
- S2-C5: 1.776
- C5:C6: 1.418
- C6:N7: 1.320
- N7:S8: 1.635
- S8:C9: 1.698
- C9-N10: 1.445
- N10=O11: 1.219
- N10-O12: 1.223
- C9:C5: 1.374

angle: value (degrees)
- C1-S2-O3: 109.5
- C1-S2-O4: 108.0
- C1-S2-C5: 104.7
- O3-S2-O4: 120.7
- O3-S2-C5: 108.2
- O4-S2-C5: 104.5
- S2-C5-C6: 120.6
- S2-C5-C9: 130.6
- C6-C5-C9: 108.5
- C5-C6-N7: 116.4
- C6-N7-S8: 110.3
- N7-S8-C9: 94.3
- S8-C9-N10: 119.7
- S8-C9-C5: 110.5

COc1ccc(CC(=O)/C=C(/O)CO)cc1

bond: length (Å)
- C1-O2: 1.413
- O2-C3: 1.360
- C3:C4: 1.390
- C4:C5: 1.396
- C5:C6: 1.387
- C6-C7: 1.507
- C7-C8: 1.520
- C8=O9: 1.225
- C8-C10: 1.455
- C10=C11: 1.348
- C11-O12: 1.338
- C11-C13: 1.511
- C13-O14: 1.427
- C6:C15: 1.400
- C15:C16: 1.382
- C16:C3: 1.397

angle: value (degrees)
- C1-O2-C3: 116.8
- O2-C3-C4: 124.6
- O2-C3-C16: 115.7
- C4-C3-C16: 119.8
- C3-C4-C5: 119.3
- C4-C5-C6: 121.6
- C5-C6-C7: 121.9
- C5-C6-C15: 118.2
- C7-C6-C15: 119.9
- C6-C7-C8: 110.4
- C7-C8-O9: 120.5
- C7-C8-C10: 116.0
- O9-C8-C10: 123.5
- C8-C10-C11: 122.4